Computed reaction energies (isolated molecules, 298.15 K, from a machine-learned potential, ±0.8 kcal/mol)

| reaction | reaction enthalpy (kcal/mol) |
| --- | --- |
| CC(C)(C)CNC(=O)C(N)c1ccc([N+](=O)[O-])s1 + water, O → CC(C)(C)CNC(=O)C(N)c1cccs1 + nitric acid, O[N+](=O)[O-] | 27.1 |
| CC(C)(C)CNC(=O)C(N)c1cc(Cl)cs1 + hydrogen chloride, Cl → CC(C)(C)CNC(=O)C(N)c1cccs1 + chlorine, ClCl | 26.5 |
| CC(C)(C)CN + NC(C(=O)O)c1cccs1 → CC(C)(C)CNC(=O)C(N)c1cccs1 + water, O | -11.9 |
| CC(C)(CCl)CNC(=O)C(N)c1cccs1 + hydrogen chloride, Cl → CC(C)(C)CNC(=O)C(N)c1cccs1 + chlorine, ClCl | 27.2 |
| NC(=S)CS(=O)(=O)CCl + hydrogen chloride, Cl → CS(=O)(=O)CC(N)=S + chlorine, ClCl | 21.6 |
| CS(=O)(=O)C(Cl)C(N)=S + hydrogen chloride, Cl → CS(=O)(=O)CC(N)=S + chlorine, ClCl | 21.8 |
| CCS(C)(=O)=O + NC=S → CS(=O)(=O)CC(N)=S + methane, C | -8.2 |